# Vibrations, calculated (isolated molecules, harmonic)

## C[S@@](=O)/C=C/C=C\C=C\Cc1ccccc1, C14H16OS

Frequencies (harmonic, cm-1): 16, 23, 31, 38, 67, 103, 147, 160, 177, 217, 226, 245, 274, 306, 332, 335, 378, 410, 460, 472, 500, 522, 629, 630, 652, 691, 711, 740, 767, 782, 810, 823, 848, 858, 930, 949, 954, 964, 974, 986, 1000, 1004, 1006, 1018, 1022, 1048, 1051, 1100, 1118, 1162, 1172, 1198, 1200, 1202, 1232, 1256, 1290, 1310, 1328, 1334, 1350, 1362, 1370, 1444, 1453, 1472, 1480, 1488, 1535, 1607, 1634, 1655, 1663, 1692, 3021, 3043, 3055, 3133, 3148, 3150, 3159, 3166, 3167, 3170, 3170, 3170, 3185, 3188, 3196, 3209
Zero-point energy: 164.0 kcal/mol
Entropy at 298.15 K (vibrations below 60 cm^-1 counted as 60): 544.1 J/(mol K)
Rotational constants (GHz): 0.625, 0.242, 0.190

## O=S(=O)(CF)C1(Oc2nsc(C(F)F)n2)CCCC1, C9H11F3N2O3S2

Frequencies (harmonic, cm-1): 23, 32, 36, 48, 56, 93, 97, 111, 145, 157, 181, 186, 203, 264, 281, 294, 307, 353, 362, 388, 404, 468, 518, 533, 553, 572, 590, 613, 662, 713, 754, 774, 782, 790, 816, 844, 879, 898, 927, 955, 974, 997, 1015, 1046, 1068, 1086, 1107, 1122, 1137, 1173, 1182, 1230, 1244, 1246, 1256, 1261, 1271, 1328, 1331, 1343, 1345, 1362, 1370, 1372, 1386, 1393, 1471, 1478, 1486, 1497, 1500, 1524, 1568, 3068, 3073, 3074, 3081, 3086, 3113, 3122, 3132, 3149, 3155, 3164
Zero-point energy: 134.5 kcal/mol
Entropy at 298.15 K (vibrations below 60 cm^-1 counted as 60): 584.3 J/(mol K)
Rotational constants (GHz): 0.543, 0.208, 0.180

## O[C@@H](/C=C/c1ccccc1)c1ccc(Cl)cc1, C15H13ClO

Frequencies (harmonic, cm-1): 12, 14, 25, 86, 88, 108, 188, 197, 256, 268, 295, 317, 342, 352, 408, 412, 425, 468, 502, 537, 570, 608, 628, 640, 693, 702, 732, 763, 811, 837, 848, 852, 860, 892, 931, 966, 988, 988, 991, 1007, 1017, 1035, 1050, 1067, 1100, 1118, 1123, 1130, 1174, 1192, 1201, 1206, 1224, 1239, 1269, 1314, 1322, 1327, 1338, 1359, 1382, 1413, 1432, 1485, 1531, 1533, 1623, 1627, 1648, 1651, 1700, 3001, 3132, 3161, 3173, 3176, 3184, 3192, 3201, 3207, 3210, 3213, 3226, 3840
Zero-point energy: 149.2 kcal/mol
Entropy at 298.15 K (vibrations below 60 cm^-1 counted as 60): 517.6 J/(mol K)
Rotational constants (GHz): 0.911, 0.151, 0.139

## CC(=O)N[C@@H](C)OC[C@H](CCl)[C@H]1CCOC1, C11H20ClNO3

Frequencies (harmonic, cm-1): 15, 28, 37, 49, 54, 62, 87, 92, 106, 140, 152, 193, 215, 231, 250, 279, 322, 368, 381, 421, 459, 488, 529, 552, 573, 624, 636, 678, 712, 738, 847, 858, 892, 914, 925, 926, 932, 968, 983, 988, 1021, 1024, 1058, 1065, 1082, 1100, 1112, 1125, 1147, 1169, 1176, 1192, 1207, 1214, 1226, 1251, 1269, 1273, 1288, 1296, 1324, 1333, 1362, 1370, 1377, 1393, 1400, 1408, 1412, 1421, 1451, 1478, 1483, 1493, 1496, 1504, 1511, 1516, 1528, 1542, 1545, 1754, 3013, 3016, 3024, 3030, 3049, 3056, 3064, 3072, 3075, 3080, 3086, 3105, 3106, 3131, 3132, 3134, 3150, 3159, 3167, 3638
Zero-point energy: 195.0 kcal/mol
Entropy at 298.15 K (vibrations below 60 cm^-1 counted as 60): 585.2 J/(mol K)
Rotational constants (GHz): 0.590, 0.270, 0.213

## C#CC(C)(C)CC, C7H12

Frequencies (harmonic, cm-1): 102, 152, 174, 224, 250, 267, 289, 358, 377, 417, 544, 573, 643, 646, 686, 793, 881, 952, 958, 1017, 1028, 1082, 1096, 1210, 1242, 1263, 1336, 1370, 1399, 1418, 1420, 1483, 1492, 1497, 1504, 1509, 1514, 1523, 2162, 3027, 3035, 3038, 3043, 3072, 3113, 3116, 3118, 3121, 3126, 3134, 3462
Zero-point energy: 106.2 kcal/mol
Entropy at 298.15 K (vibrations below 60 cm^-1 counted as 60): 371.9 J/(mol K)
Rotational constants (GHz): 2.789, 2.401, 1.820